**Calculated electron affinities of radicals (isolated molecules, 298.15 K, machine-learned potential, ±0.5 kcal/mol)**

radical: anion | electron affinity (kcal/mol)
[NH]CC1CCCCNC1: [NH-]CC1CCCCNC1 | 19.9
NCC1CCCC[N]C1: NCC1CCCC[N-]C1 | 20.1
CCN[CH]C=O: CCN[CH-]C=O | 25.7
CN(C)[CH]C(=O)NCN: CN(C)[CH-]C(=O)NCN | 30.8
CC[N]CC=O: CC[N-]CC=O | 31.0
CN(C)CC(=O)NC[NH]: CN(C)CC(=O)NC[NH-] | 31.0
C[N]c1csc(F)n1: C[N-]c1csc(F)n1 | 40.1
CN(C)CC(=O)[N]CN: CN(C)CC(=O)[N-]CN | 67.6
[O]c1nc(C=O)n[nH]1: O=Cc1n[nH]c([O-])n1 | 77.7
O=CC1=N[N]C(O)=N1: O=Cc1n[n-]c(O)n1 | 86.7
[O]C(=O)CCC=S: O=C([O-])CCC=S | 87.8